Calculated bonds broken and formed (gas phase, 298.15 K, bond dissociation enthalpies in kcal/mol, from a machine-learned potential, ±0.6 kcal/mol)

CCc1ccncc1C(C)C + chloromethane, CCl → methane, C + CC(C)c1cnccc1CCCl: ΔH -4.4 kcal/mol
  broken: H-C in CCc1ccncc1C(C)C 101.5, C-Cl in chloromethane, CCl 83.6
  formed: H-C in methane, C 104.7, C-Cl in CC(C)c1cnccc1CCCl 84.8

O=C(Nc1nnns1)C1CCCCCC1 + hydrogen peroxide, OO → ONc1nnns1 + O=C(O)C1CCCCCC1: ΔH -22.0 kcal/mol
  broken: N-C in O=C(Nc1nnns1)C1CCCCCC1 91.0, O-O in hydrogen peroxide, OO 50.1
  formed: N-O in ONc1nnns1 54.3, C-O in O=C(O)C1CCCCCC1 108.8